**Enthalpies of isomers (computed, gas phase, 298.15 K)**

C15H22N2 (±1.1 kJ/mol)

isomer	ΔH relative to the lowest isomer listed (kJ/mol)
c1cc(CN[C@H]2CC[C@@H]3CCC[C@H]3C2)ccn1	0
c1cc(CN[C@H]2CC[C@H]3CCC[C@@H]3C2)ccn1	1
c1cc(CN[C@H]2CC[C@@H]3CCC[C@@H]3C2)ccn1	3
c1cc(CN[C@H]2CC[C@H]3CCC[C@H]3C2)ccn1	14

C6H6F2O2 (±0.8 kJ/mol)

isomer	ΔH relative to the lowest isomer listed (kJ/mol)
O=C(O)/C=C/C=C/C(F)F	0
O=C(O)/C=C\C=C\C(F)F	4
O=C(O)/C=C/C=C\C(F)F	8
O=C(O)/C=C\C=C/C(F)F	16

C14H30BFN2O5Si (±1.4 kJ/mol)

isomer	ΔH relative to the lowest isomer listed (kJ/mol)
COC[C@](B(O)O)([C@H]1NC[C@@](C)(F)CN1C=O)[C@H](OC)[Si](C)(C)C	0
COC[C@](B(O)O)([C@H](OC)[Si](C)(C)C)[C@@H]1NC[C@@](C)(F)CN1C=O	17
COC[C@](B(O)O)([C@H]1NC[C@](C)(F)CN1C=O)[C@H](OC)[Si](C)(C)C	28
COC[C@@](B(O)O)([C@H](OC)[Si](C)(C)C)[C@@H]1NC[C@](C)(F)CN1C=O	51

C5H7BrN2 (±0.8 kJ/mol)

isomer	ΔH relative to the lowest isomer listed (kJ/mol)
N#C[C@H]1C[C@@H](Br)CN1	0
N#C[C@H]1C[C@H](Br)CN1	1

C9H8N2O3 (±3 kJ/mol)

isomer	ΔH relative to the lowest isomer listed (kJ/mol)
O=C(O)c1ccc2nc(CO)[nH]c2c1	0
COc1nc2ccc(C(=O)O)cc2[nH]1	10
COC(=O)c1ccc2nc(O)[nH]c2c1	11
O=C(O)c1nc2ccc(CO)cc2[nH]1	13
CC(=O)Oc1ccc2nc(O)[nH]c2c1	20
CC(=O)Oc1nc2ccc(O)cc2[nH]1	35
COc1ccc2nc(C(=O)O)[nH]c2c1	39
COC(=O)c1nc2ccc(O)cc2[nH]1	47
C=Cc1cc(C(N)=O)cc([N+](=O)[O-])c1	338
O=[N+]([O-])c1c[nH]c2cc(CO)ccc12	352
NCc1cc2ccc([N+](=O)[O-])cc2o1	375
NCc1ccc2cc([N+](=O)[O-])oc2c1	411

C7H13NO3S (±0.9 kJ/mol)

isomer	ΔH relative to the lowest isomer listed (kJ/mol)
CN(/C=C/CC(=O)O)C[S@](C)=O	0
CN(/C=C\CC(=O)O)C[S@](C)=O	9

C13H16O3S (±1.1 kJ/mol)

isomer	ΔH relative to the lowest isomer listed (kJ/mol)
C=CO[C@H](/C=C/[S@@](C)=O)c1ccc(OC)cc1	0
C=CO[C@H](/C=C/[S@](C)=O)c1ccc(OC)cc1	3
C=CO[C@H](/C=C\[S@](C)=O)c1ccc(OC)cc1	7
C=CO[C@H](/C=C\[S@@](C)=O)c1ccc(OC)cc1	9

C9H12O3 (±0.9 kJ/mol)

isomer	ΔH relative to the lowest isomer listed (kJ/mol)
C=C/C=C(/C(=O)CCO)[C@H]1CO1	0
C=C/C=C(\C(=O)CCO)[C@H]1CO1	9